**Heats of reaction, computed (isolated molecules, 298.15 K, ±0.8 kcal/mol)**

reaction                                                                                     type                                             heat of reaction (kcal/mol)  ΔG (kcal/mol)
C#CCC(CCS(C)(=O)=O)c1ccccc1 + O[N+](=O)[O-] = C#CCC(CCS(C)(=O)=O)c1cccc([N+](=O)[O-])c1 + O  nitration of the aromatic ring with nitric acid  -30.6                        -29.1
C#CCCC(C#N)CCl + ClCl = C#CCC(Cl)C(C#N)CCl + Cl                                              chlorination of a saturated carbon               -28.9                        -28.1
C#CCCC(CC(C)=O)C(C)C + ClCl = C#CCCC(Cl)(CC(C)=O)C(C)C + Cl                                  chlorination of a saturated carbon               -31.8                        -30.9
C#CCCC(COC(C)=O)NC(C)=O + ClCl = C#CCCC(COC(C)=O)NC(=O)CCl + Cl                              chlorination of a saturated carbon               -26.7                        -25.0
C#CCCC(Cl)CO + O = C#CCCC(O)CO + Cl                                                          exchange of chlorine for hydroxyl                5.0                          5.8
C=CC(CCCO)Cc1ccccc1 + ClCl = C=CC(CCC(O)Cl)Cc1ccccc1 + Cl                                    chlorination of a saturated carbon               -34.9                        -33.6